Proton affinities of CN(CCN)C(=O)CC(=O)O, computed (isolated molecules, 298.15 K, from a machine-learned potential, ±2 kJ/mol):

ion formed: atom, proton affinity (kJ/mol)
CN(CC[NH3+])C(=O)CC(=O)O: N, 966